A distorted molecule: calculated positions (Å) and forces (eV/Å, ±0.009); atoms in the order of the SMILES, hydrogens last

Cc1ccc(NC(=O)Nc2ccc(Cl)cc2)cc1:

Energy above the relaxed shape: 2.328 eV

C1: at (-4.160, 1.237, 2.704); force (1.711, -2.895, -2.357)
C2: at (-3.243, 1.054, 1.441); force (-1.819, 1.075, 0.233)
C3: at (-2.810, -0.179, 1.008); force (-0.838, -2.377, 3.585)
C4: at (-2.012, -0.333, -0.064); force (1.467, -1.113, -2.241)
C5: at (-1.651, 0.771, -0.825); force (0.964, -0.474, -0.992)
N6: at (-0.839, 0.637, -2.043); force (-1.774, 0.593, 0.974)
C7: at (0.450, 0.192, -2.145); force (0.468, 0.177, 3.971)
O8: at (1.100, 0.283, -3.125); force (0.955, -0.109, -2.239)
N9: at (1.013, -0.215, -0.870); force (-6.347, 2.078, -0.539)
C10: at (2.174, -0.734, -0.609); force (3.659, -1.876, -8.476)
C11: at (2.562, -1.071, 0.548); force (1.537, -0.845, 8.435)
C12: at (3.853, -1.546, 0.901); force (-1.647, -0.505, -1.050)
C13: at (4.639, -1.897, -0.169); force (2.019, -0.327, 4.275)
Cl14: at (6.207, -2.560, 0.264); force (-0.005, -0.022, -0.405)
C15: at (4.313, -1.633, -1.434); force (1.506, -1.042, -3.554)
C16: at (3.085, -1.164, -1.740); force (-1.185, 1.624, 3.065)
C17: at (-2.115, 2.018, -0.431); force (-0.216, -1.544, -0.475)
C18: at (-2.978, 2.171, 0.601); force (-0.453, -0.364, 2.808)
H19: at (-4.989, 1.793, 2.400); force (-1.348, 0.848, 0.010)
H20: at (-4.418, 0.231, 3.096); force (-0.107, 0.763, -0.266)
H21: at (-3.543, 1.703, 3.390); force (0.750, 1.257, 1.713)
H22: at (-3.001, -1.138, 1.669); force (0.132, 2.113, -1.401)
H23: at (-1.670, -1.339, -0.359); force (-0.221, 0.653, 0.110)
H24: at (-1.114, 1.272, -2.793); force (0.326, -0.537, 0.315)
H25: at (0.353, -0.187, -0.051); force (0.983, 0.142, -1.447)
H26: at (1.879, -0.883, 1.415); force (0.546, -0.059, -0.705)
H27: at (4.054, -1.776, 1.935); force (0.323, 0.035, -0.139)
H28: at (5.100, -1.911, -2.219); force (-1.511, 0.567, 0.972)
H29: at (2.898, -0.876, -2.704); force (-0.810, 0.408, -2.052)
H30: at (-1.920, 2.815, -1.029); force (0.818, 2.307, -1.593)
H31: at (-3.315, 3.162, 0.949); force (0.115, -0.552, -0.531)

Bond to hydrogen, length, relaxed length, force on H away from its neighbour:
C1–H19 1.043 1.090 1.520
C1–H20 1.110 1.088 -0.761
C1–H21 1.034 1.090 2.151
C3–H22 1.180 1.081 -2.523
C4–H23 1.103 1.081 -0.694
N6–H24 1.020 1.006 -0.654
N9–H25 1.052 1.005 -1.739
C11–H26 1.120 1.083 -0.889
C12–H27 1.078 1.080 -0.081
C15–H28 1.146 1.080 -1.841
C16–H29 1.023 1.076 2.196
C17–H30 1.015 1.082 2.906
C18–H31 1.103 1.082 -0.699